**Calculated heats of reaction (gas phase, 298.15 K, ±3 kJ/mol)**

reaction                                                                                                           type                                                 heat of reaction (kJ/mol)  Gibbs energy of reaction (kJ/mol)  log10 K
C=CCC1CCC(CCl)C1=O + water (O) → C=CCC1CCC(CO)C1=O + hydrogen chloride (Cl)                                        exchange of chlorine for hydroxyl                    18.8                       22.6                               -4.0
C=CCC1CCC(CCl)C1=O + hydrogen bromide (Br) → CC(Br)CC1CCC(CCl)C1=O                                                 addition of hydrogen bromide to the C=C bond         -83.5                      -35.7                              6.3
C=CCC1CCC(CCl)C1=O + hydrogen chloride (Cl) → CC(Cl)CC1CCC(CCl)C1=O                                                addition of hydrogen chloride to the C=C bond        -75.5                      -28.5                              5.0
C=CCC1CCC(CCl)C1=O + hydrogen ([H][H]) → CCCC1CCC(CCl)C1=O                                                         hydrogenation of the C=C bond                        -124.9                     -89.4                              15.7
OCCBCc1ccccc1 + methane (C) → CBCc1ccccc1 + ethanol (CCO)                                                          exchange of groups with methane                      6.9                        -3.0                               0.5
OCCBCc1ccccc1 + chlorine (ClCl) → OCCBCc1cccc(Cl)c1 + hydrogen chloride (Cl)                                       chlorination of the aromatic ring                    -122.0                     -119.3                             20.9
OCCBCc1ccccc1 + chlorine (ClCl) → OCCBCc1ccc(Cl)cc1 + hydrogen chloride (Cl)                                       chlorination of the aromatic ring                    -121.3                     -118.1                             20.7
CC(C)c1c(CO)cccc1C(N)=O + nitric acid (O[N+](=O)[O-]) → CC(C)c1c(CO)ccc([N+](=O)[O-])c1C(N)=O + water (O)          nitration of the aromatic ring with nitric acid      -106.5                     -99.1                              17.4
CC(C)c1c(CO)cccc1C(N)=O → CC(C)c1c(C=O)cccc1C(N)=O + hydrogen ([H][H])                                             loss of hydrogen from the alcohol                    67.5                       29.5                               -5.2
CC(C)c1c(CO)cccc1C(N)=O + chlorine (ClCl) → CC(C)c1c(C(N)=O)cccc1C(O)Cl + hydrogen chloride (Cl)                   chlorination of a saturated carbon                   -136.9                     -133.0                             23.3
CC(C)c1c(CO)cccc1C(N)=O + chlorine (ClCl) → CC(C)(Cl)c1c(CO)cccc1C(N)=O + hydrogen chloride (Cl)                   chlorination of a saturated carbon                   -107.5                     -100.4                             17.6
CS(=O)(=O)CCO[N+](=O)[O-] + methane (C) → CCS(C)(=O)=O + methyl nitrate (CO[N+](=O)[O-])                           exchange of groups with methane                      12.5                       1.3                                -0.2
CS(=O)(=O)CCO[N+](=O)[O-] + chlorine (ClCl) → CS(=O)(=O)CC(Cl)O[N+](=O)[O-] + hydrogen chloride (Cl)               chlorination of a saturated carbon                   -117.3                     -115.4                             20.2
CS(=O)(=O)CCO[N+](=O)[O-] + water (O) → CS(=O)(=O)CCO + nitric acid (O[N+](=O)[O-])                                hydrolysis of the nitrate                            12.8                       7.3                                -1.3
CS(=O)(=O)CCO[N+](=O)[O-] + methane (C) → ethyl nitrate (CCO[N+](=O)[O-]) + dimethyl sulfone (CS(C)(=O)=O)         exchange of groups with methane                      3.0                        -6.4                               1.1
Cc1cccc(C(=O)O)c1-c1ccccc1 + chlorine (ClCl) → Cc1c(Cl)ccc(C(=O)O)c1-c1ccccc1 + hydrogen chloride (Cl)             chlorination of the aromatic ring                    -122.0                     -119.3                             20.9
Cc1cccc(C(=O)O)c1-c1ccccc1 + nitric acid (O[N+](=O)[O-]) → Cc1cccc(C(=O)O)c1-c1ccccc1[N+](=O)[O-] + water (O)      nitration of the aromatic ring with nitric acid      -123.5                     -115.2                             20.2
Cc1cccc(C(=O)O)c1-c1ccccc1 + methylamine (CN) → CNC(=O)c1cccc(C)c1-c1ccccc1 + water (O)                            condensation of the acid with methylamine            -36.4                      -33.5                              5.9
Cc1cccc(C(=O)O)c1-c1ccccc1 → Cc1ccccc1-c1ccccc1 + carbon dioxide (O=C=O)                                           loss of carbon dioxide                               -30.7                      -76.8                              13.4
COC(=O)c1cc(C(C)=O)on1 + chlorine (ClCl) → CC(=O)c1cc(C(=O)OCCl)no1 + hydrogen chloride (Cl)                       chlorination of a saturated carbon                   -114.0                     -110.3                             19.3
COC(=O)c1cc(C(C)=O)on1 + methanol (CO) → COC(=O)c1cc(C(C)(O)OC)on1                                                 addition of methanol to the carbonyl group           -35.9                      20.4                               -3.6
COC(=O)c1cc(C(C)=O)on1 + hydrogen ([H][H]) → COC(=O)c1cc(C(C)O)on1                                                 hydrogenation of the C=O bond                        -60.0                      -22.3                              3.9
COC(=O)c1cc(C(C)=O)on1 + chlorine (ClCl) → COC(=O)c1cc(C(=O)CCl)on1 + hydrogen chloride (Cl)                       chlorination of a saturated carbon                   -94.3                      -90.6                              15.9
CCc1ccncc1C#N + chlorine (ClCl) → CC(Cl)c1ccncc1C#N + hydrogen chloride (Cl)                                       chlorination of a saturated carbon                   -117.6                     -113.9                             20.0
CCc1ccncc1C#N + chlorine (ClCl) → CCc1cc(Cl)ncc1C#N + hydrogen chloride (Cl)                                       chlorination of the aromatic ring                    -126.5                     -124.4                             21.8
CCc1ccncc1C#N + methane (C) → ethane (CC) + Cc1ccncc1C#N                                                           exchange of groups with methane                      11.3                       6.2                                -1.1
CCc1ccncc1C#N + nitric acid (O[N+](=O)[O-]) → CCc1ccnc([N+](=O)[O-])c1C#N + water (O)                              nitration of the aromatic ring with nitric acid      -95.3                      -89.6                              15.7
Clc1cnoc1SCCc1ccc(Br)s1 + hydrogen peroxide (OO) → O=S(CCc1ccc(Br)s1)c1oncc1Cl + water (O)                         oxidation of the sulfur atom with hydrogen peroxide  -178.9                     -172.6                             30.2
Clc1cnoc1SCCc1ccc(Br)s1 + chlorine (ClCl) → Clc1noc(SCCc2ccc(Br)s2)c1Cl + hydrogen chloride (Cl)                   chlorination of the aromatic ring                    -110.5                     -107.3                             18.8
Clc1cnoc1SCCc1ccc(Br)s1 + chlorine (ClCl) → Clc1cnoc1SC(Cl)Cc1ccc(Br)s1 + hydrogen chloride (Cl)                   chlorination of a saturated carbon                   -105.5                     -104.7                             18.4
Clc1cnoc1SCCc1ccc(Br)s1 + hydrogen chloride (Cl) → Clc1ccc(CCSc2oncc2Cl)s1 + hydrogen bromide (Br)                 exchange of bromine for chlorine                     7.7                        6.9                                -1.2
COC(=O)c1cccnc1[N+](=O)[O-] + chlorine (ClCl) → COC(=O)c1ccc(Cl)nc1[N+](=O)[O-] + hydrogen chloride (Cl)           chlorination of the aromatic ring                    -121.6                     -119.4                             20.9
COC(=O)c1cccnc1[N+](=O)[O-] + nitric acid (O[N+](=O)[O-]) → COC(=O)c1c([N+](=O)[O-])ccnc1[N+](=O)[O-] + water (O)  nitration of the aromatic ring with nitric acid      -88.0                      -81.0                              14.2
COC(=O)c1cccnc1[N+](=O)[O-] + nitric acid (O[N+](=O)[O-]) → COC(=O)c1cc([N+](=O)[O-])cnc1[N+](=O)[O-] + water (O)  nitration of the aromatic ring with nitric acid      -103.3                     -97.7                              17.1
COC(=O)c1cccnc1[N+](=O)[O-] + water (O) → methanol (CO) + O=C(O)c1cccnc1[N+](=O)[O-]                               hydrolysis of the C(=O)-O bond                       25.9                       21.2                               -3.7
CN(C)CNS(=O)(=O)c1cccc(Br)c1 + chlorine (ClCl) → CN(CCl)CNS(=O)(=O)c1cccc(Br)c1 + hydrogen chloride (Cl)           chlorination of a saturated carbon                   -141.7                     -137.1                             24.0
CN(C)CNS(=O)(=O)c1cccc(Br)c1 + chlorine (ClCl) → CN(C)C(Cl)NS(=O)(=O)c1cccc(Br)c1 + hydrogen chloride (Cl)         chlorination of a saturated carbon                   -146.8                     -142.7                             25.0
CN(C)CNS(=O)(=O)c1cccc(Br)c1 + chlorine (ClCl) → CN(C)CNS(=O)(=O)c1cc(Cl)cc(Br)c1 + hydrogen chloride (Cl)         chlorination of the aromatic ring                    -114.7                     -112.0                             19.6
CN(C)CNS(=O)(=O)c1cccc(Br)c1 + hydrogen chloride (Cl) → CN(C)CNS(=O)(=O)c1cccc(Cl)c1 + hydrogen bromide (Br)       exchange of bromine for chlorine                     3.3                        2.7                                -0.5
N#Cc1cc(Br)n[nH]1 + hydrogen chloride (Cl) → N#Cc1cc(Cl)n[nH]1 + hydrogen bromide (Br)                             exchange of bromine for chlorine                     3.7                        3.7                                -0.7
N#Cc1cc(Br)n[nH]1 + chlorine (ClCl) → N#Cc1[nH]nc(Br)c1Cl + hydrogen chloride (Cl)                                 chlorination of the aromatic ring                    -100.1                     -98.5                              17.3
N#Cc1cc(Br)n[nH]1 + nitric acid (O[N+](=O)[O-]) → N#Cc1[nH]nc(Br)c1[N+](=O)[O-] + water (O)                        nitration of the aromatic ring with nitric acid      -80.4                      -74.6                              13.1
N#Cc1cc(Br)n[nH]1 + methane (C) → hydrogen cyanide (C#N) + Cc1cc(Br)n[nH]1                                         exchange of groups with methane                      15.1                       10.4                               -1.8
O=CC1CN=NN1 + methylamine (CN) → CN=CC1CN=NN1 + water (O)                                                          imine formation with methylamine                     -22.7                      -18.6                              3.3
O=CC1CN=NN1 + water (O) → OC(O)C1CN=NN1                                                                            hydration of the carbonyl group                      -43.7                      5.1                                -0.9
O=CC1CN=NN1 + chlorine (ClCl) → O=CC1NN=NC1Cl + hydrogen chloride (Cl)                                             chlorination of a saturated carbon                   -112.4                     -110.5                             19.4
O=CC1CN=NN1 + methanol (CO) → COC(O)C1CN=NN1                                                                       addition of methanol to the carbonyl group           -63.9                      -9.8                               1.7